Computed geometry (isolated molecules, Å, at the energy minimum):

38
C13H19NO3S2
H -2.3280 -4.8229 -3.2480
H 1.5164 -0.5856 3.1491
C -0.3338 1.6263 -0.6151
O -3.4958 -5.8410 -1.2464
H 1.4613 0.9751 -1.5585
C 0.2782 4.0075 -1.7766
C 1.5310 1.1862 1.9225
H 2.7722 0.4210 0.3584
H -3.2455 -4.5235 0.7703
H 2.0482 2.1464 1.9640
H -1.1150 -4.0739 -2.1775
C -2.8784 -4.8018 -1.2118
H 0.0153 4.5210 -0.8459
S -0.8660 2.6325 -2.0339
H 0.4811 1.3879 2.1409
H 3.1291 0.0316 2.7729
H 2.3481 0.5536 4.9475
N -2.7859 -4.0967 -0.0178
O 2.0843 1.1090 4.2130
C 1.8887 2.8255 -0.5958
C 1.7033 0.5829 0.5282
H 0.1498 4.6835 -2.6171
C -1.5090 -1.9070 0.2816
H -0.8402 -0.1722 -1.6795
O 1.6187 3.6068 -1.7447
C 1.1882 1.4665 -0.6212
H -0.6457 2.1461 0.2961
H -2.1599 0.4995 -0.7188
S 1.0191 -1.0976 0.3918
H -0.9916 -0.2112 1.3660
C -2.1783 -4.1832 -2.3863
C -0.7536 -0.6685 0.4027
H -2.5754 -3.1882 -2.5822
C 2.1045 0.3246 3.0274
C -1.0853 0.3044 -0.7283
H 1.5926 3.3919 0.2950
H 2.9691 2.6866 -0.5714
C -2.1118 -2.9431 0.1498

Structure: CC(=O)NC#C[C@@H]1C[C@@H]2SCOC[C@H]2[C@@H](CCO)S1

17
C4H9NO2S
H -2.9934 0.5539 -2.0784
H -2.8433 -0.8293 -0.9629
H 2.5619 -0.7684 2.0424
O -0.3351 1.6211 -1.5660
C -0.2706 -0.3806 0.1662
H -2.7332 0.8528 -0.3383
C 1.2345 -0.2662 0.3375
O 1.1885 -2.2137 1.7588
H 2.6082 1.2258 0.5971
C -2.5178 0.1881 -1.1724
H -0.5838 -1.4214 0.2573
H 1.7194 -0.6649 -0.5690
H 1.1888 1.7245 -0.0396
S -0.7503 0.1951 -1.4721
H -0.7758 0.2350 0.9129
C 1.6970 -1.1585 1.4765
N 1.6049 1.1067 0.6499

Structure: C[S@@](=O)C[C@@H](N)C=O

10
CH4ClNO2S
H -1.7028 -0.2147 1.2512
Cl -0.0384 2.3355 -0.3346
O -1.2997 -0.4672 -1.2335
H -0.4602 -1.2491 1.7579
C 0.8468 0.8288 -0.5407
S -0.1968 -0.6014 -0.3446
N -0.7259 -0.4576 1.1922
H 1.6402 0.7662 0.1963
H 1.2442 0.7755 -1.5505
O 0.6926 -1.7160 -0.3936

Structure: NS(=O)(=O)CCl